## Computed tautomers (isolated molecules, 298.15 K, ±2 kJ/mol)

tautomer A: tautomer B, ΔH (A to B) (kJ/mol), ΔG (A to B) (kJ/mol), B at equilibrium (%)
CC(=O)c1cccc(C(F)(F)F)c1: C=C(O)c1cccc(C(F)(F)F)c1, 49.4, 50.9, <1
CC(=O)c1cccc(C)c1: C=C(O)c1cccc(C)c1, 52.4, 53.9, <1
CC(=O)c1cccc(C2CC2)c1: C=C(O)c1cccc(C2CC2)c1, 53.3, 54.9, <1